One bond to hydrogen stretched or pressed: computed positions (Å) and forces (eV/Å, ±0.009); atoms in the order of the SMILES, hydrogens last

molecule                  bond     relaxed length (Å)  length (Å)  force on H, away from its neighbour (eV/Å)  energy above the relaxed shape (eV)
C#CC1=C[C@@H](CC#N)C1     C9–H15   1.09                1.01        3.77                                        0.15
CC(C)(C)c1cc(CN)on1       N9–H24   1.01                1.11        -3.22                                       0.18
C#CCSCOC                  C5–H12   1.09                1.30        -3.95                                       0.53
CC(C)(C)CC(=O)S           C3–H14   1.09                1.42        -4.44                                       0.98
CO[C@@H](O)[C@@H](O)CCCl  C7–H18   1.10                0.97        6.27                                        0.36
C[C@@H](CC=O)Cc1ccncc1    C12–H25  1.08                1.40        -4.72                                       1.03

C#CC1=C[C@@H](CC#N)C1

Positions:
C1 -0.88 3.54 1.27
C2 -0.67 2.48 0.73
C3 -0.44 1.21 0.15
C4 0.05 0.79 -1.03
C5 -0.14 -0.68 -0.71
C6 1.15 -1.50 -0.63
C7 0.89 -2.83 -0.07
N8 0.65 -3.87 0.38
C9 -0.70 -0.19 0.66
H10 -1.06 4.48 1.73
H11 0.43 1.31 -1.90
H12 -0.87 -1.19 -1.33
H13 1.88 -0.99 0.00
H14 1.59 -1.62 -1.62
H15 -1.67 -0.42 0.83
H16 -0.11 -0.49 1.53

Forces:
C1 0.01 -0.06 -0.03
C2 -0.01 0.05 0.02
C3 0.05 0.03 -0.01
C4 0.02 0.04 -0.05
C5 0.05 0.01 0.02
C6 0.01 0.03 -0.01
C7 0.00 -0.02 0.00
N8 0.00 0.01 0.00
C9 3.46 0.76 -0.56
H10 0.00 0.02 0.01
H11 -0.01 -0.01 0.02
H12 0.00 0.00 0.00
H13 -0.01 -0.01 -0.01
H14 0.00 -0.01 0.00
H15 -3.63 -0.83 0.59
H16 0.07 0.01 -0.01

CC(C)(C)c1cc(CN)on1

Positions:
C1 0.09 2.10 -1.46
C2 0.92 0.87 -1.07
C3 2.35 1.29 -0.77
C4 0.91 -0.13 -2.23
C5 0.28 0.22 0.13
C6 -1.04 -0.30 0.24
C7 -1.11 -0.75 1.51
C8 -2.17 -1.45 2.31
N9 -1.84 -2.82 2.70
O10 0.06 -0.54 2.14
N11 0.94 0.08 1.25
H12 0.07 2.82 -0.65
H13 0.52 2.58 -2.34
H14 -0.94 1.83 -1.69
H15 2.96 0.44 -0.49
H16 2.78 1.76 -1.66
H17 2.38 2.01 0.05
H18 1.35 0.32 -3.12
H19 1.49 -1.02 -1.97
H20 -0.10 -0.45 -2.47
H21 -1.81 -0.33 -0.51
H22 -2.38 -0.88 3.21
H23 -3.08 -1.46 1.72
H24 -0.92 -2.82 3.32
H25 -1.64 -3.37 1.88

Forces:
C1 -0.02 0.01 0.01
C2 0.01 0.00 -0.01
C3 0.01 0.00 0.01
C4 0.01 0.01 0.00
C5 0.01 0.01 -0.01
C6 -0.02 0.00 -0.02
C7 -0.01 0.00 0.01
C8 0.12 0.04 0.07
N9 2.35 -0.02 1.87
O10 -0.01 -0.01 0.00
N11 0.01 0.01 0.01
H12 0.00 -0.01 -0.01
H13 0.00 0.00 -0.01
H14 0.02 0.00 0.00
H15 0.00 0.00 0.00
H16 0.00 0.00 -0.01
H17 0.00 0.00 0.00
H18 -0.01 0.00 0.00
H19 0.00 -0.01 0.00
H20 -0.01 0.00 -0.01
H21 0.01 0.00 0.01
H22 0.01 -0.01 -0.01
H23 -0.02 -0.03 -0.02
H24 -2.59 0.02 -1.91
H25 0.14 -0.01 0.01

C#CCSCOC

Positions:
C1 1.05 -3.15 -0.24
C2 1.34 -1.99 -0.08
C3 1.65 -0.58 0.12
S4 0.59 0.21 1.37
C5 -0.98 0.06 0.48
O6 -1.06 0.82 -0.69
C7 -1.17 2.21 -0.45
H8 0.80 -4.17 -0.38
H9 1.56 -0.03 -0.81
H10 2.67 -0.46 0.48
H11 -1.75 0.36 1.21
H12 -1.14 -1.19 0.15
H13 -0.29 2.58 0.08
H14 -2.06 2.43 0.14
H15 -1.24 2.69 -1.42

Forces:
C1 -0.02 -0.07 -0.01
C2 0.03 0.07 0.03
C3 0.04 -0.01 -0.01
S4 -0.13 -0.11 -0.13
C5 -0.36 -3.28 -0.92
O6 0.03 -0.27 0.05
C7 -0.01 0.03 0.05
H8 0.00 0.01 0.00
H9 -0.01 0.00 0.01
H10 -0.01 0.00 0.00
H11 -0.03 -0.15 -0.06
H12 0.47 3.79 1.01
H13 0.01 0.00 0.00
H14 0.00 0.00 0.00
H15 0.00 -0.01 0.00

CC(C)(C)CC(=O)S

Positions:
C1 -0.73 -0.41 1.82
C2 -0.40 -0.16 0.35
C3 -0.09 -1.49 -0.34
C4 -1.60 0.50 -0.32
C5 0.83 0.77 0.31
C6 1.35 1.04 -1.08
O7 0.79 1.73 -1.89
S8 2.90 0.21 -1.43
H9 0.10 -0.91 2.33
H10 -0.94 0.52 2.34
H11 -1.60 -1.05 1.91
H12 0.11 -1.35 -1.40
H13 -0.94 -2.16 -0.24
H14 1.04 -2.11 0.25
H15 -1.40 0.71 -1.37
H16 -1.85 1.44 0.17
H17 -2.47 -0.16 -0.26
H18 0.57 1.74 0.74
H19 1.63 0.33 0.92
H20 2.97 0.66 -2.69

Forces:
C1 0.00 0.03 0.02
C2 0.35 -0.11 0.19
C3 2.75 -1.47 1.52
C4 -0.01 -0.11 -0.09
C5 0.03 -0.01 0.02
C6 0.04 -0.03 0.01
O7 -0.02 0.01 -0.01
S8 -0.02 0.01 0.00
H9 0.01 0.00 -0.02
H10 -0.01 0.00 -0.01
H11 -0.02 -0.01 0.01
H12 0.27 -0.12 0.07
H13 0.22 -0.15 0.14
H14 -3.54 1.94 -1.84
H15 -0.01 0.01 0.00
H16 0.02 -0.01 0.02
H17 -0.02 0.01 0.00
H18 -0.01 0.01 0.00
H19 -0.04 0.00 -0.02
H20 0.00 0.01 0.01

CO[C@@H](O)[C@@H](O)CCCl

Positions:
C1 1.79 1.75 -0.61
O2 1.21 0.51 -0.24
C3 -0.02 0.28 -0.89
O4 0.11 0.22 -2.28
C5 -0.54 -1.05 -0.35
O6 0.29 -2.09 -0.84
C7 -0.62 -1.10 1.17
C8 -1.37 0.05 1.81
Cl9 -3.06 0.15 1.22
H10 2.04 1.77 -1.67
H11 1.11 2.58 -0.38
H12 2.70 1.86 -0.02
H13 -0.71 1.10 -0.69
H14 0.43 -0.67 -2.48
H15 -1.52 -1.22 -0.78
H16 1.17 -1.94 -0.47
H17 -1.07 -2.05 1.45
H18 0.28 -1.08 1.52
H19 -0.91 1.01 1.59
H20 -1.43 -0.08 2.88

Forces:
C1 0.01 0.00 0.02
O2 0.01 0.00 0.01
C3 -0.01 -0.02 -0.02
O4 0.00 0.03 0.01
C5 -0.17 0.03 -0.07
O6 0.03 0.00 0.02
C7 -5.53 -0.14 -2.16
C8 -0.12 0.01 -0.10
Cl9 0.01 0.02 0.02
H10 -0.01 -0.01 0.00
H11 0.00 0.00 0.00
H12 0.00 0.00 -0.01
H13 0.00 0.00 0.00
H14 0.01 -0.02 0.00
H15 0.02 0.00 -0.01
H16 0.00 -0.01 -0.01
H17 -0.09 0.01 -0.04
H18 5.84 0.13 2.29
H19 0.00 -0.01 0.01
H20 0.00 -0.01 0.04

C[C@@H](CC=O)Cc1ccncc1

Positions:
C1 0.94 1.88 0.04
C2 -0.33 1.15 -0.38
C3 -1.08 1.93 -1.45
C4 -2.50 1.48 -1.67
O5 -3.07 0.65 -1.00
C6 -0.02 -0.27 -0.86
C7 0.42 -1.17 0.26
C8 -0.51 -1.66 1.18
C9 -0.07 -2.46 2.22
N10 1.20 -2.81 2.41
C11 2.08 -2.34 1.52
C12 1.75 -1.53 0.45
H13 1.48 1.33 0.80
H14 1.60 2.01 -0.82
H15 0.71 2.87 0.44
H16 -1.00 1.07 0.49
H17 -1.13 3.00 -1.21
H18 -0.56 1.88 -2.42
H19 -3.03 1.99 -2.50
H20 -0.92 -0.69 -1.32
H21 0.75 -0.22 -1.63
H22 -1.56 -1.41 1.08
H23 -0.78 -2.85 2.94
H24 3.12 -2.63 1.68
H25 2.74 -1.09 -0.44

Forces:
C1 -0.02 0.00 0.01
C2 0.01 -0.01 0.00
C3 -0.04 -0.01 0.01
C4 0.05 0.02 -0.01
O5 -0.02 -0.02 0.01
C6 -0.04 0.01 0.00
C7 0.24 0.18 -0.34
C8 0.06 -0.06 0.09
C9 -0.03 0.00 0.00
N10 -0.09 0.05 -0.06
C11 0.42 0.03 -0.15
C12 2.82 1.26 -2.53
H13 0.01 0.00 -0.01
H14 0.01 0.00 0.00
H15 0.00 0.00 -0.01
H16 0.00 0.01 0.00
H17 0.01 0.00 0.00
H18 0.01 0.00 -0.01
H19 -0.01 0.01 -0.01
H20 -0.01 0.00 0.00
H21 0.01 -0.01 0.02
H22 0.01 0.01 -0.02
H23 0.00 0.00 0.00
H24 -0.03 0.01 0.00
H25 -3.36 -1.47 2.97